Molecules relaxed and distorted: computed positions (Å); atoms in the order of the SMILES, hydrogens last

# O=P(O)(O)CCCl

0.57 eV higher:
| atom | x (Å) | y (Å) | z (Å) |
| --- | --- | --- | --- |
| O1 | -1.04 | 1.62 | 0.54 |
| P2 | -0.34 | 0.47 | 0.89 |
| O3 | 0.45 | 0.66 | 2.26 |
| O4 | -1.18 | -0.74 | 1.34 |
| C5 | 0.84 | -0.24 | -0.26 |
| C6 | 0.29 | -0.29 | -1.64 |
| Cl7 | -1.08 | -1.40 | -1.68 |
| H8 | 0.41 | 1.52 | 2.67 |
| H9 | -1.80 | -1.08 | 0.67 |
| H10 | 1.69 | 0.51 | -0.34 |
| H11 | 1.22 | -1.20 | 0.05 |
| H12 | -0.14 | 0.65 | -2.02 |
| H13 | 0.94 | -0.64 | -2.38 |

Relaxed:
| atom | x (Å) | y (Å) | z (Å) |
| --- | --- | --- | --- |
| O1 | -1.01 | 1.69 | 0.45 |
| P2 | -0.35 | 0.48 | 0.93 |
| O3 | 0.52 | 0.65 | 2.25 |
| O4 | -1.28 | -0.73 | 1.37 |
| C5 | 0.81 | -0.20 | -0.27 |
| C6 | 0.22 | -0.28 | -1.66 |
| Cl7 | -1.13 | -1.46 | -1.75 |
| H8 | 0.39 | 1.53 | 2.62 |
| H9 | -1.79 | -1.07 | 0.63 |
| H10 | 1.66 | 0.49 | -0.30 |
| H11 | 1.18 | -1.17 | 0.07 |
| H12 | -0.19 | 0.68 | -1.96 |
| H13 | 0.96 | -0.62 | -2.38 |

# C=C[C@H](O)CC(=O)C[C@@H]1CO1

0.50 eV higher:
| atom | x (Å) | y (Å) | z (Å) |
| --- | --- | --- | --- |
| C1 | -2.99 | 2.47 | -1.11 |
| C2 | -1.96 | 1.66 | -1.36 |
| C3 | -1.73 | 0.39 | -0.65 |
| O4 | -2.83 | 0.14 | 0.27 |
| C5 | -0.44 | 0.39 | 0.12 |
| C6 | -0.11 | -0.91 | 0.79 |
| O7 | -0.95 | -1.86 | 0.81 |
| C8 | 1.30 | -1.09 | 1.36 |
| C9 | 2.27 | -1.54 | 0.31 |
| C10 | 3.67 | -1.07 | 0.21 |
| O11 | 2.66 | -0.51 | -0.64 |
| H12 | -3.01 | 3.39 | -1.71 |
| H13 | -3.77 | 2.24 | -0.46 |
| H14 | -1.15 | 1.93 | -2.10 |
| H15 | -1.67 | -0.41 | -1.41 |
| H16 | -2.70 | -0.73 | 0.59 |
| H17 | -0.40 | 1.18 | 0.92 |
| H18 | 0.43 | 0.65 | -0.56 |
| H19 | 1.28 | -1.80 | 2.17 |
| H20 | 1.65 | -0.06 | 1.79 |
| H21 | 2.00 | -2.50 | -0.13 |
| H22 | 3.99 | -0.36 | 0.99 |
| H23 | 4.38 | -1.67 | -0.23 |

Relaxed:
| atom | x (Å) | y (Å) | z (Å) |
| --- | --- | --- | --- |
| C1 | -2.97 | 2.48 | -1.16 |
| C2 | -1.93 | 1.68 | -1.36 |
| C3 | -1.73 | 0.38 | -0.64 |
| O4 | -2.81 | 0.15 | 0.24 |
| C5 | -0.40 | 0.40 | 0.11 |
| C6 | -0.09 | -0.91 | 0.79 |
| O7 | -0.89 | -1.83 | 0.84 |
| C8 | 1.30 | -1.06 | 1.38 |
| C9 | 2.25 | -1.52 | 0.30 |
| C10 | 3.63 | -1.05 | 0.25 |
| O11 | 2.65 | -0.52 | -0.64 |
| H12 | -3.06 | 3.41 | -1.71 |
| H13 | -3.74 | 2.23 | -0.46 |
| H14 | -1.16 | 1.94 | -2.07 |
| H15 | -1.68 | -0.43 | -1.39 |
| H16 | -2.66 | -0.73 | 0.60 |
| H17 | -0.43 | 1.18 | 0.88 |
| H18 | 0.44 | 0.64 | -0.54 |
| H19 | 1.26 | -1.81 | 2.17 |
| H20 | 1.65 | -0.11 | 1.78 |
| H21 | 2.01 | -2.48 | -0.15 |
| H22 | 3.98 | -0.36 | 1.01 |
| H23 | 4.38 | -1.67 | -0.22 |

# C[Si](C)(C)C/C(O)=C/C(N)=O

Relaxed:
| atom | x (Å) | y (Å) | z (Å) |
| --- | --- | --- | --- |
| C1 | 1.22 | 1.77 | -1.61 |
| Si2 | 1.09 | 1.22 | 0.16 |
| C3 | 1.73 | 2.55 | 1.31 |
| C4 | 2.03 | -0.37 | 0.42 |
| C5 | -0.73 | 0.92 | 0.62 |
| C6 | -1.34 | -0.20 | -0.14 |
| O7 | -1.63 | 0.12 | -1.41 |
| C8 | -1.55 | -1.44 | 0.36 |
| C9 | -2.09 | -2.49 | -0.49 |
| N10 | -2.26 | -3.71 | 0.07 |
| O11 | -2.39 | -2.30 | -1.68 |
| H12 | 0.64 | 2.68 | -1.78 |
| H13 | 2.26 | 1.98 | -1.87 |
| H14 | 0.84 | 1.01 | -2.29 |
| H15 | 2.78 | 2.77 | 1.09 |
| H16 | 1.17 | 3.48 | 1.18 |
| H17 | 1.66 | 2.25 | 2.35 |
| H18 | 1.96 | -0.71 | 1.46 |
| H19 | 1.65 | -1.16 | -0.22 |
| H20 | 3.09 | -0.23 | 0.19 |
| H21 | -0.78 | 0.70 | 1.69 |
| H22 | -1.29 | 1.83 | 0.43 |
| H23 | -1.99 | -0.72 | -1.81 |
| H24 | -1.30 | -1.65 | 1.39 |
| H25 | -2.68 | -4.43 | -0.49 |
| H26 | -2.09 | -3.87 | 1.04 |

2.51 eV higher:
| atom | x (Å) | y (Å) | z (Å) |
| --- | --- | --- | --- |
| C1 | 1.25 | 1.72 | -1.65 |
| Si2 | 1.12 | 1.25 | 0.10 |
| C3 | 1.71 | 2.57 | 1.34 |
| C4 | 1.97 | -0.36 | 0.51 |
| C5 | -0.75 | 0.90 | 0.63 |
| C6 | -1.38 | -0.20 | -0.20 |
| O7 | -1.61 | 0.12 | -1.39 |
| C8 | -1.53 | -1.39 | 0.25 |
| C9 | -2.12 | -2.56 | -0.48 |
| N10 | -2.22 | -3.70 | 0.14 |
| O11 | -2.37 | -2.23 | -1.62 |
| H12 | 0.63 | 2.62 | -1.81 |
| H13 | 2.29 | 1.95 | -1.90 |
| H14 | 0.75 | 0.98 | -2.25 |
| H15 | 2.75 | 2.79 | 1.02 |
| H16 | 1.13 | 3.43 | 1.07 |
| H17 | 1.62 | 2.24 | 2.38 |
| H18 | 1.97 | -0.76 | 1.48 |
| H19 | 1.66 | -1.17 | -0.16 |
| H20 | 3.12 | -0.26 | 0.22 |
| H21 | -0.75 | 0.78 | 1.71 |
| H22 | -1.23 | 1.92 | 0.50 |
| H23 | -1.99 | -0.66 | -1.76 |
| H24 | -1.31 | -1.65 | 1.45 |
| H25 | -2.72 | -4.42 | -0.48 |
| H26 | -2.11 | -3.78 | 1.02 |